# Conformers of CC(C)/N=C\C=C/c1ccc([N+](=O)[O-])cc1, calculated (gas phase, atoms numbered as in the SMILES, hydrogens last, ±0.1 kcal/mol)

conformer  shape                                                                       energy above the lowest (kcal/mol)
1          C1-C2-N4-C5 96°; N4-C5-C6-C7 167°; C6-C7-C8-C9 143°; C10-C11-N12-O13 2°     0.00
2          C1-C2-N4-C5 88°; N4-C5-C6-C7 -166°; C6-C7-C8-C9 39°; C10-C11-N12-O13 -179°  0.22
3          C1-C2-N4-C5 153°; N4-C5-C6-C7 161°; C6-C7-C8-C9 147°; C10-C11-N12-O13 0°    0.22
4          C1-C2-N4-C5 144°; N4-C5-C6-C7 161°; C6-C7-C8-C9 -37°; C10-C11-N12-O13 -1°   0.23
5          C1-C2-N4-C5 -126°; N4-C5-C6-C7 64°; C6-C7-C8-C9 44°; C10-C11-N12-O13 2°     1.78